Bond dissociation enthalpy by substituent (computed, gas phase, 298.15 K, machine-learned potential, ±0.5 kcal/mol):

substituent,molecule,product,bond dissociation enthalpy (kcal/mol)
amino,CCOc1cccc(N)c1,CC[O] + Nc1c[c]ccc1,102.0
mercapto,CCOc1cccc(S)c1,CC[O] + Sc1c[c]ccc1,102.2
methoxycarbonyl,CCOc1cccc(C(=O)OC)c1,CC[O] + COC(=O)c1c[c]ccc1,102.8
trifluoromethyl,CCOc1cccc(C(F)(F)F)c1,CC[O] + FC(F)(F)c1c[c]ccc1,103.0
methylsulfonyl,CCOc1cccc(S(C)(=O)=O)c1,CC[O] + CS(=O)(=O)c1c[c]ccc1,103.3